**Torsional energies of O=C1N[C@@H](c2ccncc2)[C@@H]1C1CC1, computed (gas phase, the rest relaxed at each angle, atoms numbered as in the SMILES, hydrogens last, ±0.1 kcal/mol)**

C4-C11-C12-C13 angle (degrees): energy (kcal/mol)
-150: 3.1
-120: 3.2
-90: 0.7
-60: 0.2
-30: 3.0
0: 4.0
30: 1.7
60: 2.0
90: 3.5
120: 2.8
150: 0.9
180: 1.1